## Computed geometry (gas phase, Å, at the energy minimum)

33
C10H11ClF3N5O3
O 3.926 2.169 1.280
F -1.788 -3.561 -0.492
C 0.859 1.206 0.139
C -2.083 -2.429 0.148
F -1.892 -2.639 1.454
C -1.077 1.442 -1.417
H -3.954 0.884 2.207
O 3.638 -0.811 -0.576
C 2.059 1.268 0.229
C -1.225 -1.261 -0.364
C 4.169 0.200 0.074
H 4.498 2.768 0.786
H -0.783 -0.358 1.538
O -2.636 0.225 0.829
H -2.635 -0.106 2.872
H -2.331 1.578 2.382
F -3.383 -2.211 -0.042
C -1.655 -0.853 -1.781
H -1.528 -1.701 -2.451
C -0.598 1.198 0.026
N -0.928 0.290 -2.288
H -2.714 -0.597 -1.743
N 5.731 -1.168 -0.144
H -2.137 1.696 -1.383
H -0.538 2.286 -1.841
H -0.955 2.025 0.648
N 3.406 1.309 0.302
H 0.052 0.057 -2.403
N 5.432 0.065 0.373
N 4.772 -1.727 -0.699
C -1.273 -0.066 0.606
Cl 0.462 -1.848 -0.416
C -2.892 0.669 2.148

Structure: CO[C@@H]1[C@@H](C#CN(O)c2nnno2)CNC[C@]1(Cl)C(F)(F)F

27
C11H15N
C 2.110 -0.901 -0.478
H 0.384 3.533 -0.480
H 0.003 -3.042 1.219
H 0.459 -0.941 2.560
C 0.945 -1.227 0.463
C 1.272 -0.715 1.870
H -0.802 4.865 -0.942
H 1.723 -3.188 0.868
H 1.902 -1.254 -1.488
C -0.318 -0.539 -0.035
C -1.495 -1.231 -0.332
C -2.613 0.669 -0.907
C -1.503 1.477 -0.653
C -0.347 0.843 -0.204
H 2.180 -1.193 2.241
C -1.610 2.924 -0.870
H 0.534 1.430 0.018
H 3.020 -1.387 -0.124
N -2.623 -0.652 -0.756
C -0.622 3.817 -0.755
H 1.430 0.363 1.877
H -2.595 3.273 -1.159
H -1.543 -2.305 -0.225
H 0.560 -3.164 -0.456
H -3.537 1.119 -1.251
C 0.788 -2.745 0.524
H 2.300 0.170 -0.526

Structure: C=Cc1cncc(C(C)(C)C)c1

31
C14H12N2O3
O 0.142 3.868 1.113
C -2.539 -1.046 0.692
C -0.427 -1.804 0.094
C 0.156 -1.494 -1.142
H -0.015 -2.277 2.134
O -1.537 2.562 0.461
H 0.870 -0.694 -4.250
C -1.967 1.272 0.024
C 1.910 2.646 0.976
N -1.826 -1.970 0.184
H -3.609 -1.236 0.730
C -0.344 -1.208 -2.462
H -2.762 0.686 1.925
C 2.408 -1.580 -0.162
C 0.416 -2.016 1.178
H -1.287 0.900 -0.744
N 1.538 3.855 1.301
H 0.852 0.790 0.265
C 0.831 1.820 0.571
H 2.955 2.395 1.044
H -2.944 1.439 -0.423
C 1.545 -1.383 -1.229
C 0.749 -0.952 -3.214
H 2.427 -2.073 1.917
H 3.477 -1.489 -0.271
C -2.061 0.292 1.190
H -1.366 -1.208 -2.796
C 1.808 -1.904 1.048
O 1.911 -1.049 -2.498
H -1.084 0.194 1.658
C -0.231 2.664 0.685

Structure: C(/CCOc1ccno1)=N/c1cccc2occc12

9
C4H2N2S
C -2.316 0.950 1.020
C 1.763 -0.964 -0.260
C -1.302 0.578 0.488
S 1.626 -0.182 -1.769
N 0.755 -0.707 0.529
H -3.211 1.280 1.487
H 2.589 -1.602 0.013
N 0.197 0.516 -1.368
C -0.100 0.131 -0.140

Structure: C#Cc1ncsn1